Binding of pairs of molecules, calculated (isolated molecules, best geometry found, against the relaxed molecules far apart, from a machine-learned potential, ±0.004 eV)

pair: interaction energy (eV)
- N/C=N/O with dimethyl sulfide (CSC): -0.309